Relaxed molecules, computed positions (Å). Atoms in no particular order

atom,x (Å),y (Å),z (Å)
C1,1.01,1.65,-0.68
C2,1.62,-1.96,-1.76
C3,1.11,-0.67,-1.69
H4,1.28,-2.66,-2.50
C5,-0.85,0.64,1.32
H6,1.49,2.26,-1.44
C7,-2.73,0.93,-0.15
C8,3.06,-1.46,0.12
C9,-1.68,0.05,2.27
H10,2.89,0.51,0.93
H11,-4.62,0.21,0.59
H12,-1.28,-0.30,3.21
H13,1.25,2.09,0.29
H14,3.82,-1.79,0.82
C15,1.55,0.24,-0.73
H16,0.35,-0.36,-2.40
C17,-3.57,0.34,0.79
C18,-3.03,-0.10,2.00
C19,2.53,-0.18,0.17
H20,0.20,0.73,1.55
C21,2.59,-2.33,-0.85
F22,3.10,-3.57,-0.90
C23,-0.48,1.72,-0.90
Cl24,-4.06,-0.84,3.16
C25,-1.36,1.09,0.10
S26,-1.06,2.47,-2.24
H27,-3.13,1.27,-1.09

Bonds of each atom but hydrogen, with their lengths:
C1: H6 1.09, H13 1.09, C15 1.51, C23 1.51
C2: C3 1.39, H4 1.07, C21 1.38
C3: C2 1.39, C15 1.39, H16 1.09
C5: C9 1.39, H20 1.08, C25 1.40
C7: C17 1.39, C25 1.40, H27 1.08
C8: H14 1.08, C19 1.39, C21 1.39
C9: C5 1.39, H12 1.08, C18 1.38
C15: C1 1.51, C3 1.39, C19 1.40
C17: C7 1.39, H11 1.08, C18 1.40
C18: C9 1.38, C17 1.40, Cl24 1.72
C19: C8 1.39, H10 1.09, C15 1.40
C21: C2 1.38, C8 1.39, F22 1.34
F22: C21 1.34
C23: C1 1.51, C25 1.47, S26 1.64
Cl24: C18 1.72
C25: C5 1.40, C7 1.40, C23 1.47
S26: C23 1.64

Double bond: C23=S26
Aromatic bonds: C2:C3, C2:C21, C3:C15, C5:C9, C5:C25, C7:C17, C7:C25, C8:C19, C8:C21, C9:C18, C15:C19, C17:C18

SMILES: Fc1ccc(CC(=S)c2ccc(Cl)cc2)cc1

Atoms in the order of the SMILES: F22, C21, C2, C3, C15, C1, C23, S26, C25, C7, C17, C18, Cl24, C9, C5, C19, C8

atom,x (Å),y (Å),z (Å)
H1,-3.22,2.50,-0.24
C2,0.63,-2.03,-0.28
C3,-0.15,-1.25,0.77
H4,1.68,0.77,1.17
O5,-2.73,1.99,2.65
C6,1.37,0.23,-2.18
O7,-3.29,0.16,0.95
C8,1.15,0.82,0.21
H9,-0.80,0.33,-0.53
H10,0.34,-1.33,1.75
H11,2.97,0.45,-0.87
H12,-3.23,1.41,3.23
C13,-0.22,0.21,0.39
O14,-2.39,2.45,0.24
H15,2.57,-1.99,-1.24
P16,-2.40,1.27,1.29
C17,2.03,-1.44,-0.47
H18,2.59,-1.53,0.46
H19,0.09,-2.01,-1.23
H20,1.06,1.87,-0.07
H21,-1.16,-1.64,0.88
H22,0.71,-3.08,0.02
C23,1.96,0.05,-0.85
H24,0.45,0.50,-4.23
C25,0.87,0.37,-3.27
O26,-0.88,0.95,1.45

Bonds of each atom but hydrogen, with their lengths:
C2: C3 1.52, C17 1.53, H19 1.09, H22 1.09
C3: C2 1.52, H10 1.10, C13 1.51, H21 1.09
O5: H12 0.96, P16 1.57
C6: C23 1.47, C25 1.21
O7: P16 1.46
C8: H4 1.10, C13 1.51, H20 1.09, C23 1.54
C13: C3 1.51, C8 1.51, H9 1.09, O26 1.45
O14: H1 0.96, P16 1.58
P16: O5 1.57, O7 1.46, O14 1.58, O26 1.56
C17: C2 1.53, H15 1.09, H18 1.09, C23 1.54
C23: C6 1.47, C8 1.54, H11 1.09, C17 1.54
C25: C6 1.21, H24 1.06
O26: C13 1.45, P16 1.56

Double bond: O7=P16
Triple bond: C6#C25

SMILES: C#C[C@@H]1CCC[C@@H](OP(=O)(O)O)C1

Atoms in the order of the SMILES: C25, C6, C23, C17, C2, C3, C13, O26, P16, O7, O5, O14, C8

atom,x (Å),y (Å),z (Å)
C1,-0.85,1.03,-0.57
H2,2.94,-0.30,-0.96
H3,-0.86,2.08,-0.80
C4,0.53,-0.98,-0.05
H5,1.22,1.04,-0.50
C6,-2.21,0.38,-0.47
N7,1.65,-1.57,0.13
C8,-3.71,1.66,1.32
C9,2.89,-0.84,-0.01
C10,0.34,0.43,-0.39
H11,-4.30,2.17,2.04
H12,-0.35,-1.59,0.08
O13,3.97,-1.74,0.01
H14,2.97,-0.12,0.81
C15,-3.04,1.07,0.51
H16,-2.70,0.44,-1.44
H17,-2.14,-0.67,-0.21
H18,3.65,-2.51,0.48

Bonds of each atom but hydrogen, with their lengths:
C1: H3 1.07, C6 1.51, C10 1.34
C4: N7 1.28, C10 1.46, H12 1.08
C6: C1 1.51, C15 1.46, H16 1.09, H17 1.08
N7: C4 1.28, C9 1.45
C8: H11 1.06, C15 1.21
C9: H2 1.09, N7 1.45, O13 1.41, H14 1.09
C10: C1 1.34, C4 1.46, H5 1.08
O13: C9 1.41, H18 0.96
C15: C6 1.46, C8 1.21

Double bonds: C1=C10, C4=N7
Triple bond: C8#C15

SMILES: C#CC/C=C\C=N/CO

Atoms in the order of the SMILES: C8, C15, C6, C1, C10, C4, N7, C9, O13

atom,x (Å),y (Å),z (Å)
C1,-0.70,1.81,-1.64
H2,-0.55,-0.92,2.76
H3,5.85,1.32,0.04
H4,5.80,0.11,-1.25
C5,1.72,2.14,-1.78
C6,-1.90,0.15,-0.17
H7,0.84,0.54,-0.75
C8,-2.12,-1.92,1.70
H9,1.55,3.04,-2.37
C10,-1.82,1.23,-1.17
H11,-2.77,1.56,-1.57
F12,-1.25,-3.09,3.55
H13,-3.51,-0.84,-1.19
C14,-1.19,-0.91,1.89
H15,-0.37,0.92,1.13
H16,6.29,1.77,-1.61
H17,-3.70,-2.67,0.45
C18,-2.97,-1.89,0.59
F19,-3.39,-2.86,3.44
C20,-2.28,-3.02,2.70
C21,-2.86,-0.86,-0.33
C22,-1.08,0.12,0.96
C23,5.62,1.16,-1.01
C24,3.07,1.79,-1.51
H25,-0.82,2.61,-2.36
C26,0.67,1.43,-1.33
F27,-2.39,-4.22,2.11
C28,4.23,1.51,-1.29

Bonds of each atom but hydrogen, with their lengths:
C1: C10 1.35, H25 1.08, C26 1.46
C5: H9 1.09, C24 1.42, C26 1.35
C6: C10 1.47, C21 1.40, C22 1.40
C8: C14 1.39, C18 1.40, C20 1.50
C10: C1 1.35, C6 1.47, H11 1.08
F12: C20 1.34
C14: H2 1.08, C8 1.39, C22 1.39
C18: C8 1.40, H17 1.08, C21 1.39
F19: C20 1.34
C20: C8 1.50, F12 1.34, F19 1.34, F27 1.34
C21: C6 1.40, H13 1.08, C18 1.39
C22: C6 1.40, C14 1.39, H15 1.08
C23: H3 1.09, H4 1.09, H16 1.09, C28 1.46
C24: C5 1.42, C28 1.21
C26: C1 1.46, C5 1.35, H7 1.08
F27: C20 1.34
C28: C23 1.46, C24 1.21

Double bonds: C1=C10, C5=C26
Triple bond: C24#C28
Aromatic bonds: C6:C21, C6:C22, C8:C14, C8:C18, C14:C22, C18:C21

SMILES: CC#C/C=C/C=C\c1ccc(C(F)(F)F)cc1

Atoms in the order of the SMILES: C23, C28, C24, C5, C26, C1, C10, C6, C22, C14, C8, C20, F19, F12, F27, C18, C21

atom,x (Å),y (Å),z (Å)
H1,-0.69,-2.32,-1.83
C2,0.90,0.67,0.49
C3,1.06,-2.70,-0.67
S4,-1.39,-0.90,0.61
H5,0.24,-3.89,-2.15
H6,-0.99,1.58,-1.28
C7,0.15,-2.97,-1.60
C8,0.25,-0.55,-0.09
H9,0.02,4.42,-0.70
C10,-0.37,2.35,-0.82
H11,-0.18,-1.40,2.63
H12,0.08,-0.43,-1.16
H13,-1.90,-1.07,2.90
C14,-0.57,3.63,-1.16
H15,-0.78,0.28,2.63
C16,-1.01,-0.75,2.37
H17,1.18,2.73,0.63
H18,-1.31,3.92,-1.88
O19,1.18,-1.61,0.12
H20,1.86,-3.39,-0.45
H21,1.66,0.46,1.24
C22,0.62,1.93,0.15

Bonds of each atom but hydrogen, with their lengths:
C2: C8 1.50, H21 1.09, C22 1.33
C3: C7 1.33, O19 1.35, H20 1.08
S4: C8 1.82, C16 1.81
C7: H1 1.09, C3 1.33, H5 1.08
C8: C2 1.50, S4 1.82, H12 1.09, O19 1.43
C10: H6 1.09, C14 1.34, C22 1.45
C14: H9 1.09, C10 1.34, H18 1.07
C16: S4 1.81, H11 1.09, H13 1.08, H15 1.09
O19: C3 1.35, C8 1.43
C22: C2 1.33, C10 1.45, H17 1.09

Double bonds: C2=C22, C3=C7, C10=C14

SMILES: C=C/C=C\[C@@H](OC=C)SC

Atoms in the order of the SMILES: C14, C10, C22, C2, C8, O19, C3, C7, S4, C16

atom,x (Å),y (Å),z (Å)
C1,0.99,-1.26,-1.73
H2,-1.47,-0.80,2.46
O3,-0.85,0.77,1.26
H4,-0.34,-2.84,-1.15
H5,0.71,2.35,0.78
H6,1.47,-1.82,-2.51
C7,-1.87,0.09,1.98
H8,-2.22,0.80,2.73
H9,2.15,0.54,-2.04
H10,1.94,2.39,-0.36
C11,1.37,0.06,-1.46
N12,1.00,2.09,-0.14
C13,-0.01,-1.83,-0.97
H14,-2.69,-0.20,1.32
C15,-0.27,0.07,0.26
N16,-0.64,-1.17,0.02
C17,0.74,0.76,-0.45

Bonds of each atom but hydrogen, with their lengths:
C1: H6 1.07, C11 1.40, C13 1.38
O3: C7 1.42, C15 1.35
C7: H2 1.09, O3 1.42, H8 1.09, H14 1.09
C11: C1 1.40, H9 1.08, C17 1.38
N12: H5 1.00, H10 1.01, C17 1.39
C13: C1 1.38, H4 1.08, N16 1.35
C15: O3 1.35, N16 1.32, C17 1.41
N16: C13 1.35, C15 1.32
C17: C11 1.38, N12 1.39, C15 1.41

Aromatic bonds: C1:C11, C1:C13, C11:C17, C13:N16, C15:N16, C15:C17

SMILES: COc1ncccc1N

Atoms in the order of the SMILES: C7, O3, C15, N16, C13, C1, C11, C17, N12